# Computed isomers (gas phase, 298.15 K)

## C8H11F2NO (±2 kJ/mol)

| isomer | relative enthalpy (kJ/mol) |
| --- | --- |
| NC(=O)[C@@H]1CCC=C[C@H]1C(F)F | 0.0 |
| NC(=O)[C@@H]1C=CCC[C@H]1C(F)F | 1.2 |
| CC(=O)NC1=CCC[C@@H]1C(F)F | 13.2 |
| CC(=O)N/C=C(/C(F)F)C1CC1 | 112.0 |
| C=C[C@@H](N/C=C\C(C)=O)C(F)F | 128.3 |
| C=C[C@@H](N/C=C/C(F)F)C(C)=O | 153.8 |
| O=C(CC1CCC1)/N=C/C(F)F | 171.4 |
| CC#CCC(=O)N(C)CC(F)F | 176.2 |
| CC#CC/N=C(\CC(F)F)OC | 252.8 |
| C#CCC/N=C(\CC(F)F)OC | 257.0 |
| C#CCC/C(=N\CC(F)F)OC | 258.0 |
| C=C[C@@H](N/C=C\[C@@H]1CO1)C(F)F | 284.1 |

## C11H16N6O3S (±1.3 kJ/mol)

| isomer | relative enthalpy (kJ/mol) |
| --- | --- |
| COC(=O)[C@@]12CCCSC[C@@H]1C[C@@H](/N=N/c1nnn[nH]1)O2 | 0.0 |
| COC(=O)[C@@]12CCCSC[C@H]1C[C@@H](/N=N/c1nnn[nH]1)O2 | 8.8 |
| COC(=O)[C@@]12CCCSC[C@@H]1C[C@H](/N=N/c1nnn[nH]1)O2 | 12.2 |

## C9H8ClN3O4 (±1.1 kJ/mol)

| isomer | relative enthalpy (kJ/mol) |
| --- | --- |
| CCOC(=O)c1cc(C(=O)/C=N/O)c(Cl)nn1 | 0.0 |
| CCOC(=O)c1cc(C(=O)/C=N\O)c(Cl)nn1 | 13.5 |

## C8H6FNO2S (±1 kJ/mol)

| isomer | relative enthalpy (kJ/mol) |
| --- | --- |
| O=C1NC(=O)[C@@H](c2cccs2)[C@@H]1F | 0.0 |
| O=C1NC(=O)[C@@H](c2cccs2)[C@H]1F | 4.1 |

## C14H22N4O (±1.2 kJ/mol)

| isomer | relative enthalpy (kJ/mol) |
| --- | --- |
| CC(=O)N[C@@H]1C[C@@](C#N)(C[C@@]23CC[C@@H]2CCN3)CN1 | 0.0 |
| CC(=O)N[C@@H]1C[C@](C#N)(C[C@@]23CC[C@@H]2CCN3)CN1 | 9.1 |
| CC(=O)N[C@@H]1C[C@@](C#N)(C[C@@]23CC[C@H]2CCN3)CN1 | 120.7 |

## C4H4N4 (±1.5 kJ/mol)

| isomer | relative enthalpy (kJ/mol) |
| --- | --- |
| N#Cc1c[nH]c(N)n1 | 0.0 |
| N#Cc1nc(N)c[nH]1 | 21.3 |
| N#Cc1cc(N)[nH]n1 | 68.0 |
| N#Cc1n[nH]cc1N | 76.4 |
| Cc1n[nH]nc1C#N | 91.9 |

## C10H16OSi (±2 kJ/mol)

| isomer | relative enthalpy (kJ/mol) |
| --- | --- |
| COc1ccccc1[Si](C)(C)C | 0.0 |
| COc1ccc([Si](C)(C)C)cc1 | 6.5 |
| COc1cccc([Si](C)(C)C)c1 | 7.2 |
| C[Si](C)(C)COc1ccccc1 | 17.3 |
| COC[Si](C)(C)c1ccccc1 | 52.7 |
| Cc1ccc([SiH2]CCCO)cc1 | 72.0 |
| C[Si](C)(C)c1ccc(C2CC2)o1 | 97.8 |
| COC[SiH2]Cc1ccc(C)cc1 | 118.1 |
| CC(C)[SiH2]COc1ccccc1 | 120.7 |
| COC[SiH2]CCc1ccccc1 | 132.8 |
| COc1ccc(CCC[SiH3])cc1 | 132.8 |
| C#C/C=C/OCC(=C)[Si](C)(C)C | 281.7 |

## C11H21N3O (±1 kJ/mol)

| isomer | relative enthalpy (kJ/mol) |
| --- | --- |
| C1C[C@@H]2CNC[C@@H]3OCNC[C@]23CCN1 | 0.0 |
| C1C[C@@H]2CNC[C@@H]3OCNC[C@@]23CCN1 | 10.7 |
| C1C[C@@H]2CNC[C@H]3OCNC[C@@]23CCN1 | 12.1 |
| C1C[C@@H]2CNC[C@H]3OCNC[C@]23CCN1 | 28.4 |